# Computed reaction enthalpies from bond strengths (isolated molecules, 298.15 K, bond dissociation enthalpies in kcal/mol, machine-learned potential, ±0.5 kcal/mol)

CC(C)(CN)CS(C)(=O)=O + [H][H] -> CC(CN)CS(C)(=O)=O + C
Broken: C-C in CC(C)(CN)CS(C)(=O)=O 84.6, H-H in [H][H] 104.1
Formed: C-H in CC(CN)CS(C)(=O)=O 94.7, C-H in C 104.7
ΔH = 188.7 - 199.4 = -10.7 kcal/mol